## Bond dissociation enthalpy by substituent, calculated (gas phase, 298.15 K, ±0.02 eV)

substituent: molecule | product | bond dissociation enthalpy (eV)
- dimethylphosphino: C#CCN(C)C(=O)CP(C)C | C#C[CH2] + C[N]C(=O)CP(C)C | 3.314
- fluoro: C#CCN(C)C(=O)CF | C#C[CH2] + C[N]C(=O)CF | 3.336
- methoxycarbonyl: C#CCN(C)C(=O)CC(=O)OC | C#C[CH2] + C[N]C(=O)CC(=O)OC | 3.356
- nitro: C#CCN(C)C(=O)C[N+](=O)[O-] | C#C[CH2] + C[N]C(=O)C[N+](=O)[O-] | 3.365
- carbamoyl: C#CCN(C)C(=O)CC(N)=O | C#C[CH2] + C[N]C(=O)CC(N)=O | 3.373

- phenyl: 3-phenylpyridine (c1ccc(-c2cccnc2)cc1) | [c]1ncccc1-c1ccccc1 + [H] | 4.622
- hydroxymethyl: 3-hydroxymethylpyridine (OCc1cccnc1) | OCc1[c]nccc1 + [H] | 4.636
- ethynyl: 3-ethynylpyridine (C#Cc1cccnc1) | C#Cc1[c]nccc1 + [H] | 4.693
- methylsulfonyl: 3-methylsulfonylpyridine (CS(=O)(=O)c1cccnc1) | CS(=O)(=O)c1[c]nccc1 + [H] | 4.697
- nitro: 3-nitropyridine (O=[N+]([O-])c1cccnc1) | O=[N+]([O-])c1[c]nccc1 + [H] | 4.741

- mercapto: NC(O)(S)CF | [NH]C(O)(S)CF + [H] | 4.365
- 2-oxopropyl: CC(=O)CC(N)(O)CF | CC(=O)CC([NH])(O)CF + [H] | 4.483
- aminomethyl: NCC(N)(O)CF | [NH]C(O)(CN)CF + [H] | 4.489
- 4-aminophenyl: Nc1ccc(C(N)(O)CF)cc1 | [NH]C(O)(CF)c1ccc(N)cc1 + [H] | 4.517
- methylsulfonyl: CS(=O)(=O)C(N)(O)CF | CS(=O)(=O)C([NH])(O)CF + [H] | 4.523